Enthalpies of isomers (computed, gas phase, 298.15 K, ±0.3 kcal/mol)

C12H12O2:

isomer: ΔH relative to the lowest isomer listed (kcal/mol)
C=C/C=C(\C(=C)C)C(=O)c1ccco1: 1.0
C=C/C=C(/C(=C)C)C(=O)c1ccco1: 0.0

C11H24N4O3S:

CC(C)[C@@]1(O[C@]2(N)CCCN2)NNC[C@H]1S(C)(=O)=O: 10.3
CC(C)[C@@]1(O[C@@]2(N)CCCN2)NNC[C@H]1S(C)(=O)=O: 5.9
CC(C)[C@@]1(O[C@]2(N)CCCN2)NNC[C@@H]1S(C)(=O)=O: 2.0
CC(C)[C@@]1(O[C@@]2(N)CCCN2)NNC[C@@H]1S(C)(=O)=O: 0.0